Computed enthalpies of homolysis (isolated molecules, 298.15 K, some bonds left out, machine-learned potential, ±3 kJ/mol)

**CN(C)C1(C#N)CCCCCC2(N(C)C)CCC12**

bond	radicals formed	enthalpy of homolysis (kJ/mol)
C-N	C[N]C + CN(C)C12CCCCC[C](C#N)C1CC2	253.4
C-N	CN(C)C1(C#N)CCCCC[C]2CCC21 + C[N]C	301.8
C-N	[CH3] (methyl radical) + C[N]C1(C#N)CCCCCC2(N(C)C)CCC12	334.2
C-H	[CH2]N(C)C12CCCCCC(C#N)(N(C)C)C1CC2 + [H] (hydrogen atom)	387.9
C-H	CN(C)C1(C#N)CCCC[CH]C2(N(C)C)CCC12 + [H] (hydrogen atom)	388.5
C-H	CN(C)C1(C#N)CCCCCC2(N(C)C)CC[C]12 + [H] (hydrogen atom)	393.0
C-H	[CH2]N(C)C1(C#N)CCCCCC2(N(C)C)CCC12 + [H] (hydrogen atom)	404.2
C-H	CN(C)C1(C#N)[CH]CCCCC2(N(C)C)CCC12 + [H] (hydrogen atom)	406.4
C-H	CN(C)C1(C#N)C[CH]CCCC2(N(C)C)CCC12 + [H] (hydrogen atom)	410.2
C-H	CN(C)C1(C#N)CC[CH]CCC2(N(C)C)CCC12 + [H] (hydrogen atom)	411.5
C-H	CN(C)C1(C#N)CCCCCC2(N(C)C)C[CH]C12 + [H] (hydrogen atom)	420.7
C-H	CN(C)C1(C#N)CCCCCC2(N(C)C)[CH]CC12 + [H] (hydrogen atom)	429.1
C-C	CN(C)[C]1CCCCCC2(N(C)C)CCC12 + [C]#N	459.4

**CN(C)C1(C)CC1N**

bond	radicals formed	enthalpy of homolysis (kJ/mol)
C-N	[CH3] (methyl radical) + C[N]C1(C)CC1N	319.6
C-N	C[N]C + C[C]1CC1N	366.3
C-C	CN(C)[C]1CC1N + [CH3] (methyl radical)	372.5
C-H	[CH2]N(C)C1(C)CC1N + [H] (hydrogen atom)	384.9
N-H	CN(C)C1(C)CC1[NH] + [H] (hydrogen atom)	394.7
C-N	CN(C)C1(C)[CH]C1 + [NH2] (amino radical)	401.8
C-H	[CH2]C1(N(C)C)CC1N + [H] (hydrogen atom)	412.2
C-H	CN(C)C1(C)C[C]1N + [H] (hydrogen atom)	418.1
C-H	CN(C)C1(C)[CH]C1N + [H] (hydrogen atom)	455.4

**CN(C)C1(C)CCC1**

bond	radicals formed	enthalpy of homolysis (kJ/mol)
C-N	[CH3] (methyl radical) + C[N]C1(C)CCC1	325.9
C-N	C[N]C + C[C]1CCC1	334.9
C-C	CN(C)[C]1CCC1 + [CH3] (methyl radical)	343.8
C-H	[CH2]N(C)C1(C)CCC1 + [H] (hydrogen atom)	382.3
C-H	CN(C)C1(C)C[CH]C1 + [H] (hydrogen atom)	418.9
C-H	[CH2]C1(N(C)C)CCC1 + [H] (hydrogen atom)	424.9
C-H	CN(C)C1(C)[CH]CC1 + [H] (hydrogen atom)	427.0

**CN(C)C1(Cn2ccnn2)CCCC(CO)C1**

bond	radicals formed	enthalpy of homolysis (kJ/mol)
C-N	[CH3] (methyl radical) + C[N]C1(Cn2ccnn2)CCCC(CO)C1	306.3
C-N	C[N]C + OCC1CCC[C](Cn2ccnn2)C1	310.0
C-C	CN(C)[C]1CCCC(CO)C1 + [CH2]n1ccnn1	322.1
C-C	CN(C)C1(Cn2ccnn2)C[CH]CCC1 + [CH2]O	361.8
C-H	[CH2]N(C)C1(Cn2ccnn2)CCCC(CO)C1 + [H] (hydrogen atom)	378.1
C-H	CN(C)C1([CH]n2ccnn2)CCCC(CO)C1 + [H] (hydrogen atom)	392.3
C-O	[CH2]C1CCCC(Cn2ccnn2)(N(C)C)C1 + [OH] (hydroxyl radical)	395.7
C-H	CN(C)C1(Cn2ccnn2)CCCC([CH]O)C1 + [H] (hydrogen atom)	399.6
C-N	[CH2]C1(N(C)C)CCCC(CO)C1 + C1=CN=N[N]1	404.6
C-H	CN(C)C1(Cn2ccnn2)CCC[C](CO)C1 + [H] (hydrogen atom)	406.9
C-H	CN(C)C1(Cn2ccnn2)C[CH]CC(CO)C1 + [H] (hydrogen atom)	407.6
C-H	CN(C)C1(Cn2ccnn2)[CH]C(CO)CCC1 + [H] (hydrogen atom)	412.4
C-H	CN(C)C1(Cn2ccnn2)CC[CH]C(CO)C1 + [H] (hydrogen atom)	412.5
C-H	CN(C)C1(Cn2ccnn2)[CH]CCC(CO)C1 + [H] (hydrogen atom)	412.9
O-H	CN(C)C1(Cn2ccnn2)CCCC(C[O])C1 + [H] (hydrogen atom)	435.5
C-H	CN(C)C1(Cn2c[c]nn2)CCCC(CO)C1 + [H] (hydrogen atom)	498.9
C-H	CN(C)C1(Cn2[c]cnn2)CCCC(CO)C1 + [H] (hydrogen atom)	505.4

**CN(C)C1(F)C(NS(=O)(=O)c2ccc3ccccc3c2)C1(Cl)Br**

bond	radicals formed	enthalpy of homolysis (kJ/mol)
C-Br	CN(C)C1(F)[C](Cl)C1NS(=O)(=O)c1ccc2ccccc2c1 + [Br] (bromine atom)	299.3
N-S	CN(C)C1(F)C([NH])C1(Cl)Br + O=[S](=O)c1ccc2ccccc2c1	305.2
C-N	[CH3] (methyl radical) + C[N]C1(F)C(NS(=O)(=O)c2ccc3ccccc3c2)C1(Cl)Br	338.9
C-Cl	CN(C)C1(F)[C](Br)C1NS(=O)(=O)c1ccc2ccccc2c1 + [Cl] (chlorine atom)	355.3
C-S	CN(C)C1(F)C(N[S](=O)=O)C1(Cl)Br + [c]1ccc2ccccc2c1	369.7
C-H	[CH2]N(C)C1(F)C(NS(=O)(=O)c2ccc3ccccc3c2)C1(Cl)Br + [H] (hydrogen atom)	401.3
C-N	C[N]C + O=S(=O)(NC1[C](F)C1(Cl)Br)c1ccc2ccccc2c1	403.6
C-N	CN(C)C1(F)[CH]C1(Cl)Br + [NH]S(=O)(=O)c1ccc2ccccc2c1	419.9
C-H	CN(C)C1(F)[C](NS(=O)(=O)c2ccc3ccccc3c2)C1(Cl)Br + [H] (hydrogen atom)	433.2
C-F	CN(C)[C]1C(NS(=O)(=O)c2ccc3ccccc3c2)C1(Cl)Br + [F] (fluorine atom)	456.7
C-H	CN(C)C1(F)C(NS(=O)(=O)c2ccc3c[c]ccc3c2)C1(Cl)Br + [H] (hydrogen atom)	472.3
C-H	CN(C)C1(F)C(NS(=O)(=O)c2ccc3cc[c]cc3c2)C1(Cl)Br + [H] (hydrogen atom)	473.1
C-H	CN(C)C1(F)C(NS(=O)(=O)c2ccc3[c]cccc3c2)C1(Cl)Br + [H] (hydrogen atom)	474.1
C-H	CN(C)C1(F)C(NS(=O)(=O)c2c[c]c3ccccc3c2)C1(Cl)Br + [H] (hydrogen atom)	474.4
C-H	CN(C)C1(F)C(NS(=O)(=O)c2ccc3ccc[c]c3c2)C1(Cl)Br + [H] (hydrogen atom)	475.6
C-H	CN(C)C1(F)C(NS(=O)(=O)c2[c]c3ccccc3cc2)C1(Cl)Br + [H] (hydrogen atom)	480.1
C-H	CN(C)C1(F)C(NS(=O)(=O)c2[c]cc3ccccc3c2)C1(Cl)Br + [H] (hydrogen atom)	480.9